Calculated forces (meV/Å, ±9) and positions (Å), distorted molecules. Atoms in the order of the SMILES, hydrogens last

## C=C[C@H](N/C=C\NC(C)=O)C(C)C

Energy above the relaxed shape: 1738 meV

31
forces, positions
C -310 -1393 396 0.718 -3.004 -0.885
C 2317 868 -517 -0.574 -2.628 -0.776
C 35 -1613 -1495 -1.033 -1.175 -0.797
N 726 -937 1945 0.066 -0.255 -0.820
C 563 3580 12 0.120 0.771 -1.659
C 1429 -7025 5744 0.852 1.961 -1.641
N -1561 74 155 1.957 2.101 -0.662
C -6057 -2226 -1204 1.982 1.891 0.697
C 2185 1017 3577 3.193 2.188 1.364
O 3189 1530 -1795 0.959 1.380 1.320
C 1379 -615 1079 -2.082 -0.988 0.272
C -2675 1730 360 -2.628 0.371 0.175
C -5 4012 2547 -1.464 -1.232 1.626
H -728 1474 -158 1.051 -4.089 -0.837
H -61 202 -34 1.523 -2.290 -0.956
H -934 -816 181 -1.327 -3.360 -0.729
H -97 51 -211 -1.549 -1.048 -1.751
H 139 207 -377 0.466 -0.101 0.109
H -833 -195 -1180 -0.676 0.810 -2.343
H -680 4224 -3701 0.669 2.654 -2.284
H 875 494 -654 2.741 2.611 -0.963
H -110 1255 -573 3.542 1.229 1.859
H -296 -429 111 3.985 2.671 0.774
H 579 -1292 -1340 2.919 2.918 2.228
H -648 75 -547 -2.799 -1.789 0.162
H 762 -179 -875 -3.434 0.527 0.959
H 357 103 624 -3.124 0.514 -0.814
H 108 -607 -190 -1.921 1.198 0.345
H 607 -909 -43 -1.007 -2.168 1.797
H 438 -657 -1289 -2.185 -1.023 2.490
H -694 -2003 -547 -0.744 -0.324 1.853

## O=C[C@H](Cl)/C=C\[C@@H]1CO1

Energy above the relaxed shape: 5969 meV

16
forces, positions
O -37537 -10018 25769 0.071 1.173 1.883
C 35487 9236 -26730 0.830 1.374 1.334
C -1461 -598 2105 1.027 1.243 -0.308
Cl 695 407 -115 1.728 2.717 -0.892
C -666 -3954 -1485 -0.319 1.062 -0.837
C 1037 2862 2095 -0.962 -0.145 -1.097
C 1070 183 -8305 -0.634 -1.477 -0.556
C -1297 4107 3944 -0.751 -1.939 0.713
O 3386 1220 -613 0.497 -1.697 0.240
H 3004 1163 844 1.758 1.687 1.695
H 171 223 -616 1.668 0.364 -0.336
H -493 1527 -589 -0.856 1.895 -1.152
H -558 -268 -59 -1.889 -0.041 -1.621
H -741 110 2062 -0.546 -2.119 -1.523
H -621 -401 226 -1.007 -1.167 1.437
H -1475 -5798 1466 -0.856 -2.860 0.959

## C=C(C)NC(=O)NCC(C)=O

Energy above the relaxed shape: 237 meV

23
forces, positions
C -8 -5 6 -1.400 -0.054 -2.056
C -8 -28 12 -1.639 -1.194 -1.397
C 8 34 14 -2.948 -1.920 -1.501
N -29 -25 22 -0.731 -1.860 -0.565
C -31 96 -46 0.333 -1.401 0.191
O 25 -44 -18 1.037 -2.189 0.804
N 947 -236 218 0.536 -0.060 0.223
C -5373 1585 1411 1.599 0.439 1.104
C 703 -310 -232 1.449 1.973 1.141
C -93 107 70 2.519 2.676 1.928
O 9 -312 188 0.577 2.567 0.546
H -10 7 -14 -2.192 0.381 -2.643
H 13 7 -1 -0.444 0.442 -2.052
H -1 2 -4 -3.610 -1.420 -2.201
H 4 -2 -7 -3.434 -1.976 -0.527
H 5 -16 -7 -2.789 -2.941 -1.851
H -13 -1 7 -0.885 -2.842 -0.414
H 148 93 89 -0.178 0.581 -0.084
H 3185 -1077 -1021 2.524 0.150 0.840
H 510 122 -702 1.373 0.101 2.149
H -21 -8 -17 3.469 2.583 1.399
H 5 -2 19 2.646 2.213 2.905
H 23 13 13 2.268 3.726 2.038

## C=C[C@H](OC/C=C/N)c1ccc(N)cc1

Energy above the relaxed shape: 10056 meV

31
forces, positions
C 2196 4503 8533 -0.458 3.006 2.157
C -4388 -9787 -1559 -0.338 1.766 2.260
C 6187 -3359 1630 -0.916 0.997 0.965
O 581 421 1754 -1.975 0.110 1.183
C -11049 9073 1158 -2.233 -0.805 0.122
C 6624 -8252 -2705 -2.650 0.430 -1.037
C -312 248 5019 -1.969 0.092 -2.255
N -4947 4823 -2973 -1.975 0.832 -3.343
C -1203 -1625 2829 0.435 0.042 0.617
C -12239 7073 2698 0.849 -1.201 1.479
C 11431 -4419 -6701 1.732 -1.963 1.203
C -1191 -3527 4008 2.664 -1.527 0.053
N 7454 -2163 594 3.679 -2.337 -0.325
C 286 3860 -2821 2.342 -0.536 -0.687
C -401 3533 -444 1.247 0.276 -0.418
H -545 1922 -2663 -0.518 3.598 1.352
H -760 -212 -3775 -0.185 3.466 3.351
H 963 3178 -1100 -0.444 0.866 3.070
H -1498 1008 -1165 -0.774 1.606 0.117
H 6315 -5029 -2359 -1.556 -1.387 -0.137
H 2792 991 -701 -3.279 -1.334 0.436
H -3806 2294 467 -3.505 0.917 -1.016
H -935 -128 597 -1.045 -0.522 -2.272
H 3303 -1514 1453 -2.974 1.347 -3.612
H 1145 -1316 -1678 -1.756 0.438 -4.197
H 737 1413 -691 0.092 -1.647 2.215
H -372 -1451 1626 2.083 -2.913 1.448
H -2521 2620 -3040 4.274 -2.954 0.531
H -3503 -2090 2200 4.566 -1.764 -0.900
H -94 53 -283 3.041 -0.237 -1.457
H -253 -2140 91 1.205 1.346 -0.867

## C#CN(CO)C(=O)O

Energy above the relaxed shape: 514 meV

13
forces, positions
C 29 14 -45 1.627 0.655 -2.012
C -13 -18 24 0.959 0.365 -1.055
N 30 -153 -93 0.225 -0.034 0.007
C -1289 505 679 -0.216 -1.428 0.125
O 5693 -3984 -7303 -1.622 -1.545 -0.095
C -97 17 150 -0.299 0.840 0.923
O 97 62 -44 -1.062 0.492 1.795
O -5 10 -1 0.126 2.095 0.742
H -8 -2 13 2.206 0.930 -2.858
H -435 -78 -154 0.364 -1.999 -0.591
H 119 -28 -37 0.004 -1.749 1.142
H -4134 3679 6835 -2.060 -1.198 0.541
H 12 -24 -22 -0.310 2.620 1.424

## C#C[C@H]1C=CC1

Energy above the relaxed shape: 4359 meV

12
forces, positions
C 1800 -11290 3197 -0.136 2.404 -1.357
C -2450 13084 -3512 0.105 1.157 -1.029
C 4980 -6721 -2034 0.072 -0.083 -0.572
C -12236 -1045 2361 1.187 -0.386 0.527
C 5486 -1156 -3283 0.057 -0.804 1.483
C -3627 -2880 4965 -0.959 -0.705 0.242
H -255 4164 -1400 -0.212 3.329 -1.661
H -989 1196 2580 0.380 -0.761 -1.596
H 7011 -35 1027 2.065 -0.491 0.871
H -1666 1904 -2249 0.382 -1.509 2.427
H 1646 2627 -117 -1.475 -1.783 0.020
H 300 151 -1535 -1.782 -0.121 0.724

## COCCC(O)(O)OC(C)=O

Energy above the relaxed shape: 1676 meV

23
forces, positions
C -628 -108 -62 -0.455 2.961 1.364
O -1780 629 355 0.499 1.872 1.093
C 1248 1529 430 0.597 1.615 -0.315
C -1540 -3158 -2854 -0.536 0.925 -0.901
C -1195 3969 -6147 -0.808 -0.526 -0.264
O 2122 2140 401 -1.946 -1.088 -0.966
O 166 518 5770 -1.093 -0.336 0.961
O -161 -620 564 0.374 -1.245 -0.546
C 1545 -2271 247 0.298 -2.524 -0.190
C -3615 3527 -1602 1.775 -3.148 -0.265
O 1702 847 -356 -0.723 -3.124 0.131
H -182 -168 276 -0.049 3.856 0.866
H 2398 -185 1075 -1.559 2.821 0.934
H -176 -321 -1479 -0.452 3.119 2.486
H 118 -154 54 0.738 2.582 -0.821
H 378 -227 -89 1.501 1.042 -0.419
H -26 141 148 -1.486 1.444 -0.837
H -100 468 1901 -0.362 0.743 -2.039
H -864 -2129 569 -1.967 -1.889 -0.490
H -861 -1298 -976 -0.510 0.391 1.378
H 138 -62 -1121 2.150 -2.968 -1.239
H 1338 1107 1887 2.387 -2.600 0.346
H -25 -4174 1010 1.701 -4.110 -0.052

## CC#C[C@H]1CC[C@@H](S(C)(=O)=O)C1=O

Energy above the relaxed shape: 4162 meV

25
forces, positions
C -1548 2625 8059 1.511 3.732 -2.068
C -2405 -2044 541 0.684 2.886 -1.294
C 610 630 -939 -0.080 2.102 -0.765
C -2626 -441 2951 -0.850 1.079 -0.145
C 3765 -210 -2842 -1.649 -0.030 -0.908
C -2827 -577 -2753 -1.928 -1.155 0.109
C 3932 1031 4098 -0.809 -1.201 0.979
S -545 -176 -540 0.425 -2.390 0.509
C -4686 -8263 45 1.764 -2.352 1.809
O 919 12 258 0.860 -1.949 -0.791
O 275 -794 280 -0.246 -3.652 0.576
C -13219 -5216 -11159 -0.012 0.292 1.015
O 10553 4404 9746 0.717 0.567 1.750
H 3895 -201 798 2.423 3.458 -1.759
H 540 175 -195 1.256 4.747 -1.760
H -1021 -1017 -9046 1.439 3.652 -2.982
H 2318 -61 -391 -1.813 1.494 0.433
H -176 -174 457 -2.486 0.394 -1.462
H -1588 42 1320 -0.878 -0.356 -1.729
H 248 2106 604 -2.152 -2.208 -0.351
H 119 -632 339 -2.826 -0.779 0.616
H -232 163 -700 -0.986 -1.435 2.055
H 2291 1177 -2447 1.108 -2.780 2.773
H 2231 6847 859 2.004 -1.438 1.845
H -826 595 658 2.550 -3.045 1.410